Isomers, calculated (gas phase, 298.15 K):

C12H9NO2 (±0.7 kcal/mol)

isomer	enthalpy above the lowest of these (kcal/mol)
O=[N+]([O-])c1ccccc1-c1ccccc1	78.0
C#Cc1c[nH]c2cc(C(=O)OC)ccc12	43.6
C#Cc1c[nH]c2cc(OC(C)=O)ccc12	45.4
O=C(O)c1cnccc1-c1ccccc1	6.8
O=C(O)c1ncccc1-c1ccccc1	5.3
(4-nitrophenyl)benzene, O=[N+]([O-])c1ccc(-c2ccccc2)cc1	73.3
C=CC(=O)CC(=O)c1ccc(C#N)cc1	38.3
COC(=O)C#CCc1cccc(C#N)c1	60.7
N#Cc1ccc([C@H]2C=C2CC(=O)O)cc1	61.2
O=C(O)c1cccnc1-c1ccccc1	6.2
NC(=O)c1cccc2ccc(C=O)cc12	0.1
O=C(O)c1cc(-c2ccccc2)ccn1	0.0

C7H15OP (±0.19 kcal/mol)

isomer	enthalpy above the lowest of these (kcal/mol)
C/C(=C/CCO)P(C)C	0.1
C/C(=C\CCO)P(C)C	0.0

C8H9NO2S (±0.2 kcal/mol)

isomer	enthalpy above the lowest of these (kcal/mol)
O=C(O)C[N@]1C[C@H]1c1cccs1	0.0
O=C(O)C[N@]1C[C@@H]1c1cccs1	1.3

C12H18N4O4S (±0.3 kcal/mol)

isomer	enthalpy above the lowest of these (kcal/mol)
O=C(NS(=O)(=O)c1nnon1)[C@H]1CC[C@H]2CCCC[C@@H]2C1	0.3
O=C(NS(=O)(=O)c1nnon1)[C@H]1CC[C@H]2CCCC[C@H]2C1	8.5
O=C(NS(=O)(=O)c1nnon1)[C@H]1CC[C@@H]2CCCC[C@H]2C1	0.0
O=C(NS(=O)(=O)c1nnon1)[C@H]1CC[C@@H]2CCCC[C@@H]2C1	8.8

C4H8N2O (±0.17 kcal/mol)

isomer	enthalpy above the lowest of these (kcal/mol)
NC/N=C\CC=O	3.4
NC/N=C/CC=O	0.0

C8H10O3 (±0.2 kcal/mol)

isomer	enthalpy above the lowest of these (kcal/mol)
COC(=O)/C=C\C=C/[C@H]1CO1	3.4
COC(=O)/C=C\C=C\[C@H]1CO1	1.2
COC(=O)/C=C/C=C\[C@H]1CO1	1.5
COC(=O)/C=C/C=C/[C@H]1CO1	0.0